Reaction enthalpies from bond strengths, calculated (isolated molecules, 298.15 K, bond dissociation enthalpies in kcal/mol, from a machine-learned potential, ±0.6 kcal/mol)

O=C(O)CC(=O)C=CCCc1ccccc1 + hydrogen peroxide (OO) → O=C(O)O + O=C(C=CCCc1ccccc1)CO; broken C-C in O=C(O)CC(=O)C=CCCc1ccccc1 88.1, O-O in hydrogen peroxide (OO) 50.1; formed C-O in O=C(O)O 111.2, C-O in O=C(C=CCCc1ccccc1)CO 91.5; ΔH 138.2 - 202.7 = -64.5 kcal/mol

O=C(O)CC(=O)C=CCCl + chlorine (ClCl) → O=C(C=CCCl)CCl + O=C(O)Cl; broken C-C in O=C(O)CC(=O)C=CCCl 84.7, Cl-Cl in chlorine (ClCl) 57.8; formed C-Cl in O=C(C=CCCl)CCl 75.1, C-Cl in O=C(O)Cl 84.1; ΔH 142.5 - 159.2 = -16.7 kcal/mol

O=CCC(=O)C=CCCc1ccccc1 + ammonia (N) → NCC=O + O=CC=CCCc1ccccc1; broken C-C in O=CCC(=O)C=CCCc1ccccc1 76.5, N-H in ammonia (N) 107.2; formed C-N in NCC=O 79.3, C-H in O=CC=CCCc1ccccc1 90.4; ΔH 183.7 - 169.7 = 14.0 kcal/mol

O=CCC(=O)C=CCO + ammonia (N) → NCC(=O)C=CCO + formaldehyde (C=O); broken C-C in O=CCC(=O)C=CCO 76.5, N-H in ammonia (N) 107.2; formed C-N in NCC(=O)C=CCO 80.7, C-H in formaldehyde (C=O) 88.1; ΔH 183.7 - 168.8 = 14.9 kcal/mol